Heats of reaction (computed, isolated molecules, 298.15 K, from a machine-learned potential, ±2 kJ/mol):

reaction: type; reaction enthalpy (kJ/mol); ΔG (kJ/mol)
- CC(CN)CCC=O + methane (C) -> acetaldehyde (CC=O) + CCC(C)CN: exchange of groups with methane; 14.7; 0.2
- CCCP(=O)(OC)OC + chlorine (ClCl) -> CCCP(=O)(OC)OCCl + hydrogen chloride (Cl): chlorination of a saturated carbon; -125.7; -119.5
- CCC(Cl)C1CC1 -> CCC=C1CC1 + hydrogen chloride (Cl): loss of hydrogen chloride; 110.6; 63.4
- COC1=NOCC1 + chlorine (ClCl) -> COC1=NOCC1Cl + hydrogen chloride (Cl): chlorination of a saturated carbon; -112.8; -111.0
- CC1CCC(Cl)CC1 + water (O) -> CC1CCC(O)CC1 + hydrogen chloride (Cl): exchange of chlorine for hydroxyl; 25.1; 27.1
- C=C(C)C1C=C1F + chlorine (ClCl) -> C=C(C)C1(Cl)C=C1F + hydrogen chloride (Cl): chlorination of a saturated carbon; -136.6; -134.0